# Computed electron affinities of radicals (gas phase, 298.15 K, ±0.019 eV)

{"radical": "C=C(C)C([O])=O", "anion": "C=C(C)C(=O)[O-]", "electron_affinity_ev": 3.424}
{"radical": "[O]CC1NCCCS1", "anion": "[O-]CC1NCCCS1", "electron_affinity_ev": 2.259}
{"radical": "C[N]c1cncs1", "anion": "C[N-]c1cncs1", "electron_affinity_ev": 1.674}